Bond lengths and angles, calculated (isolated molecules, atoms numbered as in the SMILES, hydrogens last)

O=S(=O)(Cc1ncc(B(O)OCCO)nn1)[C@@H]1CCCSC1:

bond	length (Å)
O1=S2	1.435
S2=O3	1.434
S2-C4	1.800
C4-C5	1.491
C5:N6	1.341
N6:C7	1.322
C7:C8	1.402
C8-B9	1.579
B9-O10	1.351
B9-O11	1.351
O11-C12	1.425
C12-C13	1.505
C13-O14	1.417
C8:N15	1.337
N15:N16	1.329
S2-C17	1.803
C17-C18	1.529
C18-C19	1.526
C19-C20	1.521
C20-S21	1.806
S21-C22	1.805
N16:C5	1.335
C22-C17	1.526

angle	value (degrees)
O1-S2-O3	120.0
O1-S2-C4	105.2
O1-S2-C17	109.0
O3-S2-C4	108.4
O3-S2-C17	108.5
C4-S2-C17	104.7
S2-C4-C5	113.8
C4-C5-N6	118.3
C4-C5-N16	115.3
N6-C5-N16	126.4
C5-N6-C7	114.5
N6-C7-C8	121.7
C7-C8-B9	125.0
C7-C8-N15	119.7

O=S(=O)(Cc1nnno1)N[C@@H]1CCC[C@@H]2CCC[C@@H]21:

bond	length (Å)
O1=S2	1.426
S2=O3	1.426
S2-C4	1.798
C4-C5	1.478
C5:N6	1.298
N6:N7	1.378
N7:N8	1.249
N8:O9	1.420
S2-N10	1.610
N10-C11	1.472
C11-C12	1.523
C12-C13	1.524
C13-C14	1.524
C14-C15	1.527
C15-C16	1.528
C16-C17	1.542
C17-C18	1.548
C18-C19	1.538
O9:C5	1.323
C19-C11	1.526
C19-C15	1.536

angle	value (degrees)
O1-S2-O3	122.5
O1-S2-C4	105.1
O1-S2-N10	107.9
O3-S2-C4	105.7
O3-S2-N10	109.7
C4-S2-N10	104.3
S2-C4-C5	111.5
C4-C5-N6	127.1
C4-C5-O9	119.7
N6-C5-O9	113.1
C5-N6-N7	103.8
N6-N7-N8	112.1
N7-N8-O9	107.1
N8-O9-C5	103.8

O=S(=O)(Cc1nnno1)N[C@@H]1CCC[C@@H]2CCC[C@H]21:

bond	length (Å)
O1=S2	1.425
S2=O3	1.425
S2-C4	1.802
C4-C5	1.480
C5:N6	1.299
N6:N7	1.378
N7:N8	1.247
N8:O9	1.423
S2-N10	1.599
N10-C11	1.468
C11-C12	1.530
C12-C13	1.527
C13-C14	1.528
C14-C15	1.516
C15-C16	1.525
C16-C17	1.549
C17-C18	1.548
C18-C19	1.526
O9:C5	1.321
C19-C11	1.516
C19-C15	1.528

angle	value (degrees)
O1-S2-O3	122.8
O1-S2-C4	104.9
O1-S2-N10	108.0
O3-S2-C4	105.2
O3-S2-N10	108.1
C4-S2-N10	106.9
S2-C4-C5	110.0
C4-C5-N6	127.3
C4-C5-O9	119.6
N6-C5-O9	113.1
C5-N6-N7	103.9
N6-N7-N8	112.1
N7-N8-O9	107.1
N8-O9-C5	103.9

O=S(=O)(Cc1nnno1)N[C@@H]1CCC[C@H]2CCC[C@@H]21:

bond	length (Å)
O1=S2	1.424
S2=O3	1.425
S2-C4	1.804
C4-C5	1.479
C5:N6	1.298
N6:N7	1.379
N7:N8	1.247
N8:O9	1.424
S2-N10	1.606
N10-C11	1.473
C11-C12	1.533
C12-C13	1.530
C13-C14	1.530
C14-C15	1.518
C15-C16	1.524
C16-C17	1.546
C17-C18	1.551
C18-C19	1.526
O9:C5	1.321
C19-C11	1.523
C19-C15	1.526

angle	value (degrees)
O1-S2-O3	122.7
O1-S2-C4	105.0
O1-S2-N10	108.4
O3-S2-C4	105.7
O3-S2-N10	107.4
C4-S2-N10	106.6
S2-C4-C5	110.1
C4-C5-N6	126.9
C4-C5-O9	119.9
N6-C5-O9	113.2
C5-N6-N7	103.8
N6-N7-N8	112.1
N7-N8-O9	107.1
N8-O9-C5	103.8

O=S(=O)(Cc1nnno1)N[C@@H]1CCC[C@H]2CCC[C@H]21:

bond	length (Å)
O1=S2	1.426
S2=O3	1.426
S2-C4	1.800
C4-C5	1.478
C5:N6	1.297
N6:N7	1.379
N7:N8	1.248
N8:O9	1.419
S2-N10	1.605
N10-C11	1.469
C11-C12	1.523
C12-C13	1.524
C13-C14	1.525
C14-C15	1.524
C15-C16	1.539
C16-C17	1.547
C17-C18	1.540
C18-C19	1.527
O9:C5	1.323
C19-C11	1.531
C19-C15	1.538

angle	value (degrees)
O1-S2-O3	122.7
O1-S2-C4	104.6
O1-S2-N10	107.6
O3-S2-C4	105.3
O3-S2-N10	109.5
C4-S2-N10	105.9
S2-C4-C5	111.7
C4-C5-N6	127.1
C4-C5-O9	119.8
N6-C5-O9	113.1
C5-N6-N7	103.9
N6-N7-N8	112.0
N7-N8-O9	107.2
N8-O9-C5	103.9

O=S(=O)(NB(O)O)[C@@H]1C[C@@H](B(O)O)C[C@@H]1C(F)F:

bond	length (Å)
O1=S2	1.437
S2=O3	1.426
S2-N4	1.624
N4-B5	1.454
B5-O6	1.350
B5-O7	1.361
S2-C8	1.774
C8-C9	1.529
C9-C10	1.550
C10-B11	1.573
B11-O12	1.367
B11-O13	1.367
C10-C14	1.554
C14-C15	1.535
C15-C16	1.516
C16-F17	1.362
C16-F18	1.362
C15-C8	1.537

angle	value (degrees)
O1-S2-O3	120.2
O1-S2-N4	106.8
O1-S2-C8	108.6
O3-S2-N4	108.5
O3-S2-C8	107.2
N4-S2-C8	104.5
S2-N4-B5	127.3
N4-B5-O6	123.6
N4-B5-O7	114.6
O6-B5-O7	121.8
S2-C8-C9	115.1
S2-C8-C15	114.7
C9-C8-C15	105.9
C8-C9-C10	104.0